Geometry (computed, isolated molecules, Å, at the energy minimum)

N[C@H]1S[C@H]2SCC[C@@H]2S1, C5H9NS3

18
C5H9NS3
C -0.14 1.13 0.14
C 0.39 -0.24 -0.25
S 1.33 2.05 0.65
H 2.96 1.71 -1.12
S -1.05 -1.14 -0.84
C 1.52 0.05 -1.21
H 2.08 -0.84 -1.49
H 3.14 0.52 0.18
C -2.17 -0.57 0.53
H 1.13 0.51 -2.12
H -0.60 1.61 -0.72
N -2.53 -1.52 1.53
H -3.08 -0.24 0.03
H -1.71 -1.91 1.97
C 2.42 1.04 -0.45
H 0.79 -0.72 0.65
H -3.08 -2.27 1.14
S -1.39 0.85 1.40

Rotational constants (GHz): 1.864, 0.811, 0.607

N[C@H]1S[C@@H]2SCC[C@@H]2S1, C5H9NS3

18
C5H9NS3
C -1.17 1.45 -0.84
S -1.27 -1.20 -1.23
C -0.60 0.83 0.43
H 2.54 -0.73 2.44
S 1.22 0.76 0.39
H -2.24 1.61 -0.69
C -0.96 0.44 -1.96
H -1.66 0.59 -2.79
S -0.08 -1.62 1.53
H 1.59 -1.56 -0.19
H -0.71 2.40 -1.07
N 2.55 -1.33 1.62
C -1.13 -0.61 0.50
H -2.12 -0.62 0.96
H 3.43 -1.23 1.15
H 0.06 0.48 -2.34
C 1.45 -1.04 0.76
H -0.90 1.38 1.32

Rotational constants (GHz): 1.697, 0.922, 0.742

N[C@H]1SC[C@](F)(N(O)C/C=N/O)c2[nH]cnc21, C8H12FN5O2S

29
C8H12FN5O2S
F 0.56 0.30 -1.95
C 1.34 2.20 -0.06
H -1.16 2.47 0.41
H -0.05 -4.23 -1.71
N 0.18 -4.42 -0.74
H 1.62 -0.73 1.00
H 0.50 -3.38 1.01
N -2.12 -2.67 -0.13
S 1.82 -2.39 -0.74
H -0.57 4.83 2.71
H -3.94 -1.59 -0.37
N -2.12 -0.50 -0.54
C 0.33 -3.15 -0.05
O -0.94 1.91 -0.35
H -2.42 0.45 -0.68
N 0.15 3.61 1.50
O 0.26 4.80 2.23
H 2.27 1.70 0.20
H -0.62 -4.91 -0.35
N 0.24 1.25 0.14
H 1.40 2.51 -1.11
H 2.52 -0.19 -0.43
C 1.20 3.40 0.81
C -0.80 -0.87 -0.43
H 2.03 4.11 0.84
C -0.83 -2.22 -0.20
C 0.38 0.02 -0.59
C 1.63 -0.72 -0.09
C -2.87 -1.61 -0.34

Rotational constants (GHz): 0.819, 0.256, 0.218